Effects of one substituent (computed, gas phase, 298.15 K, ±2 kJ/mol)

Bond dissociation enthalpy:

substituent: molecule, product, bond dissociation enthalpy (kJ/mol)
methoxycarbonyl: COC(=O)CC(N)CN(C)C, COC(=O)CC(N)[CH]N(C)C + [H], 387.8
formyl: CN(C)CC(N)CC=O, CN(C)[CH]C(N)CC=O + [H], 390.7
chloro: CN(C)CC(N)CCl, CN(C)[CH]C(N)CCl + [H], 391.0
trifluoromethyl: CN(C)CC(N)CC(F)(F)F, CN(C)[CH]C(N)CC(F)(F)F + [H], 398.2
carboxy: CN(C)CC(N)CC(=O)O, CN(C)[CH]C(N)CC(=O)O + [H], 400.5

H: NC1CNCCO1, N[C]1CNCCO1 + [H], 398.0
carboxy: NC1CN(C(=O)O)CCO1, N[C]1CN(C(=O)O)CCO1 + [H], 398.0
acetamido: CC(=O)NN1CCOC(N)C1, CC(=O)NN1CCO[C](N)C1 + [H], 398.8
benzyl: NC1CN(Cc2ccccc2)CCO1, N[C]1CN(Cc2ccccc2)CCO1 + [H], 399.5
acetoxy: CC(=O)ON1CCOC(N)C1, CC(=O)ON1CCO[C](N)C1 + [H], 402.7

Deprotonation enthalpy:

substituent: molecule, product, deprotonation enthalpy (kJ/mol)
nitro: O=C(NCO)NC[N+](=O)[O-], O=C(N[CH-][N+](=O)[O-])NCO, 1425.8
formyl: O=CCNC(=O)NCO, O=C[CH-]NC(=O)NCO, 1431.2
acetyl: CC(=O)CNC(=O)NCO, CC(=O)[CH-]NC(=O)NCO, 1446.3
methylsulfonyl: CS(=O)(=O)CNC(=O)NCO, CS(=O)(=O)[CH-]NC(=O)NCO, 1471.9
carbamoyl: NC(=O)CNC(=O)NCO, NC(=O)[CH-]NC(=O)NCO, 1497.0